## Computed conformers (isolated molecules, atoms numbered as in the SMILES, hydrogens last, machine-learned potential, ±0.1 kcal/mol)

### C=CC/C=C/C(=O)CS

conformer: shape | ΔE (kcal/mol)
- 1: C1-C2-C3-C4 10°; C2-C3-C4-C5 -116°; C4-C5-C6-O7 -179°; C5-C6-C8-S9 -80°; C6-C8-S9-H19 -59° | 0.00
- 2: C1-C2-C3-C4 116°; C2-C3-C4-C5 118°; C4-C5-C6-O7 -178°; C5-C6-C8-S9 -83°; C6-C8-S9-H19 -59° | 0.30
- 3: C1-C2-C3-C4 -117°; C2-C3-C4-C5 -116°; C4-C5-C6-O7 -179°; C5-C6-C8-S9 -83°; C6-C8-S9-H19 -60° | 0.34
- 4: C1-C2-C3-C4 -117°; C2-C3-C4-C5 -116°; C4-C5-C6-O7 1°; C5-C6-C8-S9 180°; C6-C8-S9-H19 0° | 0.44
- 5: C1-C2-C3-C4 12°; C2-C3-C4-C5 -119°; C4-C5-C6-O7 178°; C5-C6-C8-S9 83°; C6-C8-S9-H19 59° | 0.51

### C=CC/C=C/C(=O)CS(C)(=O)=O

- 1: C1-C2-C3-C4 8°; C2-C3-C4-C5 -119°; C4-C5-C6-O7 -172°; C5-C6-C8-S9 -93°; C6-C8-S9-C10 -62° | 0.00
- 2: C1-C2-C3-C4 118°; C2-C3-C4-C5 -9°; C4-C5-C6-O7 -170°; C5-C6-C8-S9 -93°; C6-C8-S9-C10 -64° | 0.80
- 3: C1-C2-C3-C4 -115°; C2-C3-C4-C5 -122°; C4-C5-C6-O7 169°; C5-C6-C8-S9 93°; C6-C8-S9-C10 62° | 0.85
- 4: C1-C2-C3-C4 -119°; C2-C3-C4-C5 -118°; C4-C5-C6-O7 -172°; C5-C6-C8-S9 -93°; C6-C8-S9-C10 -63° | 0.99
- 5: C1-C2-C3-C4 118°; C2-C3-C4-C5 -123°; C4-C5-C6-O7 169°; C5-C6-C8-S9 93°; C6-C8-S9-C10 62° | 1.05

### C=CC/C=C\C(=O)CS(C)(=O)=O

- 1: C1-C2-C3-C4 112°; C2-C3-C4-C5 94°; C4-C5-C6-O7 -22°; C5-C6-C8-S9 89°; C6-C8-S9-C10 66° | 0.00
- 2: C1-C2-C3-C4 9°; C2-C3-C4-C5 -85°; C4-C5-C6-O7 -15°; C5-C6-C8-S9 -82°; C6-C8-S9-C10 -61° | 0.20
- 3: C1-C2-C3-C4 115°; C2-C3-C4-C5 -99°; C4-C5-C6-O7 15°; C5-C6-C8-S9 -85°; C6-C8-S9-C10 -62° | 0.58
- 4: C1-C2-C3-C4 -115°; C2-C3-C4-C5 -127°; C4-C5-C6-O7 -24°; C5-C6-C8-S9 88°; C6-C8-S9-C10 65° | 0.58
- 5: C1-C2-C3-C4 -118°; C2-C3-C4-C5 88°; C4-C5-C6-O7 0°; C5-C6-C8-S9 81°; C6-C8-S9-C10 58° | 0.66

### CC(=O)CC(=O)/C=C/CC(C)(C)C

- 1: C1-C2-C4-C5 -77°; C2-C4-C5-O6 97°; C4-C5-C7-C8 3°; C7-C8-C9-C10 -117°; C8-C9-C10-C11 60° | 0.00
- 2: C1-C2-C4-C5 79°; C2-C4-C5-O6 -96°; C4-C5-C7-C8 -4°; C7-C8-C9-C10 114°; C8-C9-C10-C11 179° | 0.00
- 3: C1-C2-C4-C5 75°; C2-C4-C5-O6 -96°; C4-C5-C7-C8 -7°; C7-C8-C9-C10 -119°; C8-C9-C10-C11 62° | 0.78
- 4: C1-C2-C4-C5 85°; C2-C4-C5-O6 -100°; C4-C5-C7-C8 177°; C7-C8-C9-C10 -114°; C8-C9-C10-C11 63° | 1.76
- 5: C1-C2-C4-C5 -153°; C2-C4-C5-O6 101°; C4-C5-C7-C8 4°; C7-C8-C9-C10 -110°; C8-C9-C10-C11 62° | 2.02